# Deprotonation enthalpies of COC(Cc1ccc2c(c1)SCCC2)Cc1cccc(CO)n1 (calculated, isolated molecules, 298.15 K, ±3 kJ/mol)

ion formed	atom	deprotonation enthalpy (kJ/mol)
COC(Cc1ccc2c(c1)SCCC2)Cc1cccc(C[O-])n1	O	1510.6